**Electron affinities of radicals, calculated (gas phase, 298.15 K, machine-learned potential, ±2 kJ/mol)**

radical	anion	electron affinity (kJ/mol)
C=Cc1cncc([S])c1	C=Cc1cncc([S-])c1	258.8
CCc1cncc([NH])c1	CCc1cncc([NH-])c1	179.0
COc1cncc([O])c1	COc1cncc([O-])c1	241.1
CSc1cncc([O])c1	CSc1cncc([O-])c1	258.4